# Computed electron affinities of radicals (gas phase, 298.15 K, ±0.02 eV)

radical: anion; electron affinity (eV)
[CH2]C(=O)Oc1ccc(C#N)[nH]1: [CH2-]C(=O)Oc1ccc(C#N)[nH]1; 2.837
CC(=O)OC1=CC=C(C#N)[N]1: CC(=O)Oc1ccc(C#N)[n-]1; 3.270